Isomers (calculated, isolated molecules, 298.15 K):

C10H19PS (±0.2 kcal/mol):

isomer: enthalpy above the lowest of these (kcal/mol)
CP(C)[C@@H]1CC[C@@H]2CCS[C@H]2C1: 1.2
CP(C)[C@@H]1CC[C@H]2CCS[C@H]2C1: 0.8
CP(C)[C@@H]1CC[C@@H]2CCS[C@@H]2C1: 0.5
CP(C)[C@@H]1CC[C@H]2CCS[C@@H]2C1: 0.0

C6H11NO (±0.18 kcal/mol):

C/C=C\[C@@H](C=O)CN: 1.2
C/C=C/[C@@H](C=O)CN: 0.0

C7H10N2O3 (±0.5 kcal/mol):

N#C[C@@](O)(C[N+](=O)[O-])C1CCC1: 68.8
C#CCNC(=O)[C@@H](N)C(=O)OC: 12.7
CN(C)c1cc(CC(=O)O)no1: 6.9
C#CCOC(=O)NCNC(C)=O: 0.0

C5H11NOS (±0.4 kcal/mol):

N[C@@H]1CCC[C@@H](S)O1: 13.8
CCN(C)C(=O)CS: 11.9
CSC[C@@H](C)C(N)=O: 0.0

C11H22N2OS2 (±0.3 kcal/mol):

CN[C@@H]1SCC[C@@H]2SC[C@@H](CCO)CN[C@H]21: 5.1
CN[C@@H]1SCC[C@@H]2SC[C@@H](CCO)CN[C@@H]21: 4.7
CN[C@@H]1SCC[C@H]2SC[C@@H](CCO)CN[C@@H]12: 4.6
CN[C@@H]1SCC[C@@H]2SC[C@H](CCO)CN[C@H]21: 0.0

C10H19NO2Si (±0.2 kcal/mol):

C[Si](C)(C)[C@@H]1CC[C@@H]2[C@@H]1CN2C(=O)O: 28.0
C[Si](C)(C)[C@@H]1CC[C@H]2[C@H]1CN2C(=O)O: 27.2
C[Si](C)(C)[C@@H]1CC[C@@H]2[C@H]1CN2C(=O)O: 0.3
C[Si](C)(C)[C@@H]1CC[C@H]2[C@@H]1CN2C(=O)O: 0.0

C11H18OS (±0.2 kcal/mol):

C1C[C@@H]2CC[C@H]3CSCC[C@]23CO1: 20.6
C1C[C@@H]2CC[C@@H]3CSCC[C@]23CO1: 2.2
C1C[C@@H]2CC[C@@H]3CSCC[C@@]23CO1: 1.4
C1C[C@@H]2CC[C@H]3CSCC[C@@]23CO1: 0.0

C8H10BrNO2 (±0.5 kcal/mol):

CC(C)c1cc(C(N)=O)c(Br)o1: 4.7
CCc1[nH]c(C(=O)OC)cc1Br: 0.0